# Reaction thermochemistry (computed, isolated molecules, 298.15 K, machine-learned potential, ±0.7 kcal/mol)

reaction	reaction enthalpy (kcal/mol)
N#Cc1ccc2cc(F)oc2c1 + O = NC(=O)c1ccc2cc(F)oc2c1	-17.9